# Enthalpies of homolysis of C=COCC1CCC1, computed (gas phase, 298.15 K, ±0.5 kcal/mol)

| bond | radicals formed | enthalpy of homolysis (kcal/mol) |
| --- | --- | --- |
| C-O | C=C[O] + [CH2]C1CCC1 | 65.4 |
| C-C | [CH2]OC=C + [CH]1CCC1 | 89.7 |
| C-H | C=CO[CH]C1CCC1 + [H] (hydrogen atom) | 95.9 |
| C-H | C=COC[C]1CCC1 + [H] (hydrogen atom) | 99.4 |
| C-H | C=COCC1C[CH]C1 + [H] (hydrogen atom) | 99.8 |
| C-H | C=COCC1[CH]CC1 + [H] (hydrogen atom) | 100.3 |
| C-O | [CH]=C (vinyl radical) + [O]CC1CCC1 | 100.7 |
| C-H | C=[C]OCC1CCC1 + [H] (hydrogen atom) | 109.5 |
| C-H | [CH]=COCC1CCC1 + [H] (hydrogen atom) | 113.0 |